Calculated vibrations (gas phase, harmonic)

**CP(C)n1nnnc1C[C@]1(/C=N/O)C[C@H](Cl)C[C@H]1F, C10H16ClFN5OP**

Frequencies (harmonic, cm-1): 20, 46, 54, 62, 75, 95, 109, 119, 137, 154, 182, 193, 200, 212, 232, 258, 279, 290, 310, 328, 350, 368, 386, 395, 430, 461, 462, 486, 559, 627, 691, 698, 719, 731, 739, 766, 817, 835, 840, 878, 887, 908, 916, 932, 951, 964, 975, 977, 1004, 1013, 1060, 1069, 1076, 1108, 1114, 1132, 1157, 1185, 1204, 1262, 1267, 1283, 1303, 1313, 1316, 1321, 1327, 1332, 1338, 1358, 1376, 1383, 1442, 1456, 1457, 1468, 1472, 1475, 1486, 1488, 1494, 1541, 1698, 3038, 3039, 3068, 3072, 3087, 3122, 3126, 3127, 3132, 3133, 3143, 3144, 3145, 3146, 3155, 3832
Zero-point energy: 7.401 eV
Entropy at 298.15 K (vibrations below 60 cm^-1 counted as 60): 607.0 J/(mol K)
Rotational constants (GHz): 0.467, 0.205, 0.187

**CP(C)n1nnnc1C[C@]1(/C=N/O)C[C@H](Cl)C[C@@H]1F, C10H16ClFN5OP**

Frequencies (harmonic, cm-1): 25, 31, 56, 61, 72, 78, 105, 111, 136, 164, 178, 192, 199, 212, 232, 261, 277, 296, 316, 326, 347, 371, 374, 416, 417, 443, 453, 475, 563, 645, 679, 700, 720, 726, 733, 774, 802, 842, 844, 872, 889, 911, 918, 932, 964, 982, 983, 984, 1011, 1027, 1050, 1070, 1082, 1102, 1120, 1149, 1175, 1199, 1207, 1223, 1273, 1281, 1296, 1303, 1318, 1319, 1333, 1334, 1341, 1365, 1370, 1392, 1439, 1457, 1458, 1468, 1469, 1471, 1484, 1486, 1494, 1539, 1694, 3039, 3040, 3065, 3073, 3078, 3096, 3124, 3129, 3130, 3132, 3136, 3141, 3147, 3150, 3153, 3840
Zero-point energy: 7.399 eV
Entropy at 298.15 K (vibrations below 60 cm^-1 counted as 60): 610.3 J/(mol K)
Rotational constants (GHz): 0.467, 0.211, 0.161

**CP(C)n1nnnc1OC(=O)c1ccnc(C(=O)O)c1, C10H10N5O4P**

Frequencies (harmonic, cm-1): 18, 25, 51, 70, 73, 86, 106, 134, 153, 171, 188, 191, 200, 207, 247, 258, 282, 303, 382, 397, 420, 436, 469, 485, 527, 540, 671, 679, 693, 700, 714, 721, 726, 735, 764, 774, 807, 843, 851, 884, 889, 903, 916, 962, 984, 996, 1002, 1015, 1080, 1095, 1120, 1132, 1142, 1199, 1233, 1284, 1306, 1308, 1312, 1321, 1336, 1389, 1456, 1466, 1468, 1470, 1474, 1485, 1508, 1563, 1611, 1656, 1821, 1840, 3039, 3042, 3131, 3132, 3148, 3149, 3198, 3230, 3233, 3637
Zero-point energy: 5.744 eV
Entropy at 298.15 K (vibrations below 60 cm^-1 counted as 60): 588.0 J/(mol K)
Rotational constants (GHz): 0.689, 0.146, 0.134

**CP(C)n1nnnc1S(=O)(=O)c1cccc(/C=N/O)c1O, C10H12N5O4PS**

Frequencies (harmonic, cm-1): 14, 32, 46, 64, 89, 115, 121, 127, 140, 171, 185, 192, 211, 216, 232, 249, 267, 291, 295, 317, 331, 365, 373, 376, 381, 421, 438, 461, 522, 559, 562, 569, 611, 644, 695, 710, 719, 721, 730, 737, 761, 806, 841, 849, 884, 918, 946, 957, 975, 981, 996, 1005, 1029, 1066, 1106, 1110, 1137, 1169, 1192, 1223, 1252, 1284, 1299, 1310, 1318, 1325, 1336, 1392, 1415, 1434, 1453, 1455, 1458, 1464, 1467, 1482, 1501, 1524, 1627, 1663, 1680, 3034, 3042, 3124, 3130, 3135, 3150, 3155, 3182, 3211, 3223, 3438, 3833
Zero-point energy: 6.388 eV
Entropy at 298.15 K (vibrations below 60 cm^-1 counted as 60): 614.2 J/(mol K)
Rotational constants (GHz): 0.412, 0.198, 0.162

**CP(C)n1nnnc1S(=O)(=O)c1cccc(/C=N\O)c1O, C10H12N5O4PS**

Frequencies (harmonic, cm-1): 12, 18, 36, 46, 59, 95, 112, 123, 155, 180, 190, 212, 215, 224, 246, 249, 270, 273, 296, 307, 336, 357, 370, 420, 438, 449, 480, 492, 537, 545, 576, 590, 616, 638, 669, 698, 714, 731, 734, 760, 804, 815, 841, 850, 874, 885, 917, 926, 950, 962, 981, 1001, 1002, 1060, 1112, 1114, 1133, 1162, 1195, 1198, 1246, 1278, 1284, 1317, 1320, 1338, 1364, 1373, 1401, 1404, 1416, 1450, 1455, 1464, 1468, 1481, 1483, 1518, 1633, 1634, 1689, 3036, 3043, 3125, 3131, 3149, 3156, 3206, 3212, 3220, 3266, 3627, 3840
Zero-point energy: 6.402 eV
Entropy at 298.15 K (vibrations below 60 cm^-1 counted as 60): 615.5 J/(mol K)
Rotational constants (GHz): 0.477, 0.165, 0.157